Calculated electron affinities of radicals (gas phase, 298.15 K, ±2 kJ/mol):

| radical | anion | electron affinity (kJ/mol) |
| --- | --- | --- |
| CN(C)C(=O)[CH]O | CN(C)C(=O)[CH-]O | 106 |
| CC(=O)C[C](O)C(=O)O | CC(=O)C[C-](O)C(=O)O | 161 |
| [CH2]C(=O)NCCc1ccccc1 | [CH2-]C(=O)NCCc1ccccc1 | 164 |
| [CH2]C(=O)NCC(C)P(=O)(OC)OC | [CH2-]C(=O)NCC(C)P(=O)(OC)OC | 176 |
| C#CCC1[CH]C(=O)OC1 | C#CCC1[CH-]C(=O)OC1 | 196 |
| N#C[C]1CC(=O)N(Br)C1 | N#C[C-]1CC(=O)N(Br)C1 | 206 |
| CN(C)C(=O)C[O] | CN(C)C(=O)C[O-] | 227 |
| [CH2]C(=O)OCC#CCS(C)(=O)=O | [CH2-]C(=O)OCC#CCS(C)(=O)=O | 229 |
| [CH2]S(=O)(=O)CC#CCOC(C)=O | [CH2-]S(=O)(=O)CC#CCOC(C)=O | 232 |
| [O]Cc1ccc(C(F)(F)F)cn1 | [O-]Cc1ccc(C(F)(F)F)cn1 | 242 |
| CC(=O)OCC#C[CH]S(C)(=O)=O | CC(=O)OCC#C[CH-]S(C)(=O)=O | 247 |
| N#CCC=CC(=O)[CH]c1ccccc1 | N#CCC=CC(=O)[CH-]c1ccccc1 | 247 |
| N#CC1[CH]C(=O)N(Br)C1 | N#CC1[CH-]C(=O)N(Br)C1 | 263 |
| N#C[CH]C=CC(=O)Cc1ccccc1 | N#C[CH-]C=CC(=O)Cc1ccccc1 | 264 |
| CC(=O)[N]CCc1ccccc1 | CC(=O)[N-]CCc1ccccc1 | 267 |
| COP(=O)(OC)C(C)C[N]C(C)=O | COP(=O)(OC)C(C)C[N-]C(C)=O | 297 |
| [C]#CCC1COC(=O)C1 | [C-]#CCC1COC(=O)C1 | 329 |
| CC(=O)CC(O)C([O])=O | CC(=O)CC(O)C(=O)[O-] | 401 |